Computed geometry of C#Cc1n[nH]nc1OC, C5H5N3O (isolated molecules, Å, at the energy minimum):

Rotational constants (GHz): 2.454, 1.564, 0.961

14
C#Cc1n[nH]nc1OC
H 0.936 2.494 0.803
C -0.609 -1.081 0.034
N -0.210 -1.970 0.951
O 0.121 1.168 -0.569
N 1.086 -0.130 1.141
C -2.568 -1.470 -1.664
H -3.359 -1.621 -2.354
H 1.280 -1.793 2.316
C 0.210 0.062 0.166
N 0.779 -1.359 1.563
H 0.859 3.008 -0.906
C -1.670 -1.312 -0.875
C 1.065 2.184 -0.232
H 2.081 1.820 -0.373